## Calculated bond dissociation enthalpies (isolated molecules, 298.15 K, ±0.5 kcal/mol)

### O=C1CC(O)N1

| bond | radicals formed | bond dissociation enthalpy (kcal/mol) |
| --- | --- | --- |
| C-H | O=C1C[C](O)N1 + [H] | 98.3 |
| C-O | O=C1C[CH]N1 + [OH] | 99.0 |
| C-H | O=C1[CH]C(O)N1 + [H] | 101.0 |
| O-H | [O]C1CC(=O)N1 + [H] | 105.8 |
| N-H | O=C1CC(O)[N]1 + [H] | 110.9 |

### O=C1CC(OC(F)(F)F)N1

| bond | radicals formed | bond dissociation enthalpy (kcal/mol) |
| --- | --- | --- |
| C-H | O=C1C[C](OC(F)(F)F)N1 + [H] | 100.8 |
| C-O | O=C1C[CH]N1 + [O]C(F)(F)F | 100.8 |
| C-O | [O]C1CC(=O)N1 + F[C](F)F | 102.7 |
| C-H | O=C1[CH]C(OC(F)(F)F)N1 + [H] | 102.7 |
| N-H | O=C1CC(OC(F)(F)F)[N]1 + [H] | 113.6 |
| C-F | O=C1CC(O[C](F)F)N1 + [F] | 127.9 |